Enthalpies of isomers of C8H18FNSSi (computed, gas phase, 298.15 K, from a machine-learned potential, ±0.01 eV)

isomer,ΔH relative to the lowest isomer listed (eV)
C[Si](C)(C)NC[C@H]1SCC[C@@H]1F,0.000
C[Si](C)(C)NC[C@H]1SCC[C@H]1F,0.041